## Isomers, computed (isolated molecules, 298.15 K)

### C7H10ClF2NO4S2 (±0.3 kcal/mol)

| isomer | relative enthalpy (kcal/mol) |
| --- | --- |
| NS(=O)(=O)[C@@H]1C[C@@](Cl)(C(F)F)[C@@H](C(=O)O)CS1 | 2.0 |
| NS(=O)(=O)[C@@H]1C[C@](Cl)(C(F)F)[C@@H](C(=O)O)CS1 | 0.7 |
| NS(=O)(=O)[C@@H]1C[C@](Cl)(C(F)F)[C@H](C(=O)O)CS1 | 0.0 |

### C4H8S2 (±0.16 kcal/mol)

| isomer | relative enthalpy (kcal/mol) |
| --- | --- |
| CS[C@@H]1C[C@@H]1S | 1.2 |
| CS[C@@H]1C[C@H]1S | 0.0 |

### C7H8N4O5S (±0.3 kcal/mol)

| isomer | relative enthalpy (kcal/mol) |
| --- | --- |
| COC(=O)/C=C\c1nc(O)nnc1S(N)(=O)=O | 2.7 |
| COC(=O)/C=C/c1nc(O)nnc1S(N)(=O)=O | 0.0 |

### C3H6BN3O4S (±0.5 kcal/mol)

| isomer | relative enthalpy (kcal/mol) |
| --- | --- |
| NS(=O)(=O)c1cnc(B(O)O)[nH]1 | 4.8 |
| O=S(=O)(NB(O)O)c1cn[nH]c1 | 0.0 |

### C5H13NO3 (±0.4 kcal/mol)

| isomer | relative enthalpy (kcal/mol) |
| --- | --- |
| COCC(N)(O)COC | 23.1 |
| COC[C@@](N)(O)CCO | 10.6 |
| COCC[C@@](N)(O)CO | 9.3 |
| NC(O)(CCO)CCO | 0.7 |
| N[C@@](O)(CO)CCCO | 0.0 |

### C11H11NO2 (±0.6 kcal/mol)

| isomer | relative enthalpy (kcal/mol) |
| --- | --- |
| C#CCN(Cc1ccccc1)C(=O)O | 40.4 |
| COc1ccc2ccc(OC)nc2c1 | 20.3 |
| COC(=O)c1c[nH]c2cc(C)ccc12 | 0.0 |

### C13H17N5O2S (±0.3 kcal/mol)

| isomer | relative enthalpy (kcal/mol) |
| --- | --- |
| CO/N=C\n1nc(Sc2ccccc2)nc1OCCCN | 2.1 |
| CO/N=C/n1nc(Sc2ccccc2)nc1OCCCN | 0.0 |

### C11H12ClNO (±0.2 kcal/mol)

| isomer | relative enthalpy (kcal/mol) |
| --- | --- |
| Nc1ccc(/C=C\[C@@H](C=O)CCl)cc1 | 1.7 |
| Nc1ccc(/C=C/[C@@H](C=O)CCl)cc1 | 0.0 |